Computed geometry (gas phase, Å, at the energy minimum)

23
C6H12N4O
H -4.0404 0.4515 0.8080
N 3.2829 1.2308 1.3089
H 1.5978 -0.9462 -2.7408
H 3.6321 1.6607 0.4627
H -1.0292 -0.5560 -1.4372
H -2.8720 -0.8409 1.1528
N -0.3408 -0.2603 -0.7658
C 1.6893 -1.3970 -1.7523
N 2.7724 -0.0566 0.9292
C 1.4482 -0.0120 0.4364
C 0.9968 -0.5873 -0.7187
C -0.6308 0.4875 0.3338
H 2.8150 -0.6262 1.7622
N 0.4303 0.6595 1.0869
H -1.9760 1.4671 1.5994
H 2.7435 -1.4560 -1.4948
O -3.1697 -0.4206 -0.8616
C -1.9892 1.0411 0.5982
C -3.0921 0.0071 0.5000
H -2.2126 1.8472 -0.1044
H -3.8573 -1.0840 -0.9343
H 2.5094 1.8019 1.6378
H 1.2927 -2.4114 -1.8064

Structure: Cc1[nH]c(CCO)nc1NN

24
C5H11N3O4S
C -1.3968 1.4529 -0.3140
O 3.1300 -0.2492 -0.4557
H -2.3983 1.5211 -0.7210
H -0.9024 2.4183 -0.4033
H 0.6208 -2.2216 -1.8751
C 1.5694 -2.0997 -1.3587
H 1.6756 -0.0371 1.4461
H 0.2018 -1.0064 1.2168
H 2.3684 -2.5624 -1.9318
O -3.2965 -0.0436 0.6845
N -1.4784 1.1778 1.1206
H 1.5328 -2.5241 -0.3587
H -0.2878 0.8243 2.7981
C -0.1621 1.0446 1.7450
S 1.9493 -0.3779 -1.2447
O -2.1995 -0.4036 2.5227
H -1.1163 -0.5709 -0.9779
O 1.8657 0.1681 -2.5593
H 0.3189 2.0142 1.6322
N -2.3747 0.1624 1.4564
C -0.5812 0.3862 -1.0260
N 0.7291 0.2940 -0.3784
C 0.6642 -0.0252 1.0494
H -0.4321 0.6578 -2.0673

Structure: CS(=O)(=O)N1CCN([N+](=O)[O-])CC1

19
C5H11NO2
H 0.9289 -2.2897 -0.2488
H -0.7980 2.0054 -0.0332
H -0.7146 -2.0763 -0.8829
N -0.1150 0.5458 -1.6261
O -0.8503 -0.1146 -2.6283
C 1.2033 0.3025 0.3104
C -1.0046 0.7911 1.4550
C 0.3270 -1.7745 -0.9928
H 0.3104 -0.8262 1.9392
H -1.4844 0.8679 2.4291
H 0.9330 0.7572 2.3887
C 0.4547 -0.2916 -0.8437
C 0.3967 0.2130 1.6111
H 0.6401 -2.0811 -1.9893
H 2.1578 -0.2124 0.4288
H -1.6163 0.1236 0.8399
O -0.9979 2.0954 0.9051
H 1.4131 1.3473 0.0891
H -1.1840 0.6172 -3.1513

Structure: C/C(CCCO)=N\O